## Enthalpies of homolysis, computed (isolated molecules, 298.15 K, from a machine-learned potential, ±2 kJ/mol)

### NCCOC(=O)C(O)CN

bond: radicals formed; enthalpy of homolysis (kJ/mol)
O-H: NCCOC(=O)C([O])CN + [H] (hydrogen atom); 460
N-H: [NH]CCOC(=O)C(O)CN + [H] (hydrogen atom); 423
C-O: NCC[O] + NCC(O)[C]=O; 423
C-H: NC[CH]OC(=O)C(O)CN + [H] (hydrogen atom); 419
N-H: [NH]CC(O)C(=O)OCCN + [H] (hydrogen atom); 417
C-H: N[CH]C(O)C(=O)OCCN + [H] (hydrogen atom); 387
C-O: NC[CH]C(=O)OCCN + [OH] (hydroxyl radical); 387
C-O: [CH2]CN + NCC(O)C([O])=O; 379
C-H: N[CH]COC(=O)C(O)CN + [H] (hydrogen atom); 378
C-N: [CH2]C(O)C(=O)OCCN + [NH2] (amino radical); 369
C-C: NCCO[C]=O + NC[CH]O; 368
C-N: [NH2] (amino radical) + [CH2]COC(=O)C(O)CN; 366
C-H: NCCOC(=O)[C](O)CN + [H] (hydrogen atom); 354
C-C: [CH2]N + [CH2]OC(=O)C(O)CN; 348
C-C: NCCOC(=O)[CH]O + [CH2]N; 293

### CC(C)(C)CCCc1nnco1

C-H: CC(C)(C)CCCc1nn[c]o1 + [H] (hydrogen atom); 504
C-C: [CH2]CCC(C)(C)C + [c]1nnco1; 486
C-H: [CH2]C(C)(C)CCCc1nnco1 + [H] (hydrogen atom); 426
C-H: CC(C)(C)[CH]CCc1nnco1 + [H] (hydrogen atom); 413
C-H: CC(C)(C)C[CH]Cc1nnco1 + [H] (hydrogen atom); 411
C-C: [CH2]C(C)(C)C + [CH2]Cc1nnco1; 376
C-H: CC(C)(C)CC[CH]c1nnco1 + [H] (hydrogen atom); 374
C-C: [CH3] (methyl radical) + C[C](C)CCCc1nnco1; 364
C-C: C[C](C)C (tert-butyl radical) + [CH2]CCc1nnco1; 360
C-C: [CH2]CC(C)(C)C + [CH2]c1nnco1; 333

### O=C=CC=Cc1ccncc1

C-C: [CH]=CC=C=O + [c]1ccncc1; 493
C-H: O=C=CC=Cc1[c]cncc1 + [H] (hydrogen atom); 470
C-C: [CH]=C=O + [CH]=Cc1ccncc1; 452
C-H: O=C=CC=Cc1c[c]ncc1 + [H] (hydrogen atom); 449
C-H: O=C=CC=[C]c1ccncc1 + [H] (hydrogen atom); 447
C-H: O=C=C[C]=Cc1ccncc1 + [H] (hydrogen atom); 444
C-H: O=C=[C]C=Cc1ccncc1 + [H] (hydrogen atom); 395

### CC(C)(Cl)CO

O-H: CC(C)(Cl)C[O] + [H] (hydrogen atom); 444
C-H: [CH2]C(C)(Cl)CO + [H] (hydrogen atom); 424
C-O: [CH2]C(C)(C)Cl + [OH] (hydroxyl radical); 400
C-H: CC(C)(Cl)[CH]O + [H] (hydrogen atom); 399
C-C: [CH3] (methyl radical) + C[C](Cl)CO; 375
C-Cl: C[C](C)CO + [Cl] (chlorine atom); 364
C-C: C[C](C)Cl + [CH2]O; 359